Calculated reaction thermochemistry (gas phase, 298.15 K, machine-learned potential, ±0.6 kcal/mol)

reaction: type | reaction enthalpy (kcal/mol) | Gibbs energy of reaction (kcal/mol)
CC(C)C(C=O)Cc1ccco1 + CN = CN=CC(Cc1ccco1)C(C)C + O: imine formation with methylamine | -4.8 | -3.3
CC(C)CC(C=O)P(C)C + ClCl = CP(C)C(C=O)CC(C)(C)Cl + Cl: chlorination of a saturated carbon | -34.3 | -32.6
CC(C=O)B(O)O + [H][H] = CC(CO)B(O)O: hydrogenation of the C=O bond | -15.3 | -6.3
CC(C=O)C(=O)O + CN = CNC(=O)C(C)C=O + O: condensation of the acid with methylamine | -8.3 | -7.7